# Acidities of CSCNc1cccc(C#N)c1 (calculated, gas phase, 298.15 K, ±0.5 kcal/mol)

| ion formed | atom | deprotonation enthalpy (kcal/mol) |
| --- | --- | --- |
| CSC[N-]c1cccc(C#N)c1 | N | 345.5 |